# Computed tautomeric equilibria (isolated molecules, 298.15 K, from a machine-learned potential, ±0.016 eV)

tautomer A: tautomer B | ΔH (A to B) (eV) | ΔG (A to B) (eV) | B at equilibrium (%)
O=c1nccc(Cl)[nH]1: Oc1nccc(Cl)n1 | -0.239 | -0.224 | >99
O=c1nc(Cl)cc[nH]1: Oc1nccc(Cl)n1 | -0.076 | -0.063 | 92
O=c1nccc(F)[nH]1: Oc1nccc(F)n1 | -0.362 | -0.346 | >99
O=c1nc(F)cc[nH]1: Oc1nccc(F)n1 | -0.047 | -0.034 | 79